## Conformers, computed (gas phase, atoms numbered as in the SMILES, hydrogens last, from a machine-learned potential, ±0.4 kJ/mol)

### OC[C@H](Br)C(F)F

{"conformer": "1", "shape": "H8-O1-C2-C3 -66°; O1-C2-C3-Br4 63°; C2-C3-C5-F6 -176°", "relative_energy_kj_per_mol": 0.0}
{"conformer": "2", "shape": "H8-O1-C2-C3 65°; O1-C2-C3-Br4 -66°; C2-C3-C5-F6 -66°", "relative_energy_kj_per_mol": 2.9}
{"conformer": "3", "shape": "H8-O1-C2-C3 -65°; O1-C2-C3-Br4 -165°; C2-C3-C5-F6 -64°", "relative_energy_kj_per_mol": 5.7}
{"conformer": "4", "shape": "H8-O1-C2-C3 63°; O1-C2-C3-Br4 -65°; C2-C3-C5-F6 60°", "relative_energy_kj_per_mol": 6.8}
{"conformer": "5", "shape": "H8-O1-C2-C3 -177°; O1-C2-C3-Br4 67°; C2-C3-C5-F6 -173°", "relative_energy_kj_per_mol": 8.4}

### OC[C@H](Br)C1CC1

{"conformer": "1", "shape": "H8-O1-C2-C3 -62°; O1-C2-C3-Br4 64°; C2-C3-C5-C6 -89°", "relative_energy_kj_per_mol": 0.0}
{"conformer": "2", "shape": "H8-O1-C2-C3 -61°; O1-C2-C3-Br4 -174°; C2-C3-C5-C6 -89°", "relative_energy_kj_per_mol": 3.4}
{"conformer": "3", "shape": "H8-O1-C2-C3 60°; O1-C2-C3-Br4 -63°; C2-C3-C5-C6 80°", "relative_energy_kj_per_mol": 4.4}
{"conformer": "4", "shape": "H8-O1-C2-C3 58°; O1-C2-C3-Br4 -60°; C2-C3-C5-C6 44°", "relative_energy_kj_per_mol": 8.1}
{"conformer": "5", "shape": "H8-O1-C2-C3 -60°; O1-C2-C3-Br4 64°; C2-C3-C5-C6 162°", "relative_energy_kj_per_mol": 9.1}

### OC[C@H](Br)C1CCC1

{"conformer": "1", "shape": "H9-O1-C2-C3 59°; O1-C2-C3-Br4 -63°; C2-C3-C5-C6 -69°", "relative_energy_kj_per_mol": 0.0}
{"conformer": "2", "shape": "H9-O1-C2-C3 59°; O1-C2-C3-Br4 -62°; C2-C3-C5-C6 174°", "relative_energy_kj_per_mol": 3.7}
{"conformer": "3", "shape": "H9-O1-C2-C3 -61°; O1-C2-C3-Br4 63°; C2-C3-C5-C6 -172°", "relative_energy_kj_per_mol": 5.6}
{"conformer": "4", "shape": "H9-O1-C2-C3 60°; O1-C2-C3-Br4 -64°; C2-C3-C5-C6 49°", "relative_energy_kj_per_mol": 8.2}
{"conformer": "5", "shape": "H9-O1-C2-C3 -57°; O1-C2-C3-Br4 59°; C2-C3-C5-C6 -55°", "relative_energy_kj_per_mol": 10.3}

### CC(C)C(CO)CO

{"conformer": "1", "shape": "C1-C2-C4-C5 -179°; C2-C4-C5-O6 -51°; C4-C5-O6-H19 -48°; C2-C4-C7-O8 62°; C4-C7-O8-H22 176°; hydrogen bond O6-H···O8 2.04 Å", "relative_energy_kj_per_mol": 0.0}
{"conformer": "2", "shape": "C1-C2-C4-C5 75°; C2-C4-C5-O6 -158°; C4-C5-O6-H19 -52°; C2-C4-C7-O8 178°; C4-C7-O8-H22 174°; hydrogen bond O6-H···O8 2.01 Å", "relative_energy_kj_per_mol": 3.6}
{"conformer": "3", "shape": "C1-C2-C4-C5 67°; C2-C4-C5-O6 -174°; C4-C5-O6-H19 69°; C2-C4-C7-O8 163°; C4-C7-O8-H22 52°; hydrogen bond O8-H···O6 2.02 Å", "relative_energy_kj_per_mol": 5.0}
{"conformer": "4", "shape": "C1-C2-C4-C5 60°; C2-C4-C5-O6 74°; C4-C5-O6-H19 -66°; C2-C4-C7-O8 -165°; C4-C7-O8-H22 73°", "relative_energy_kj_per_mol": 7.6}
{"conformer": "5", "shape": "C1-C2-C4-C5 -172°; C2-C4-C5-O6 -58°; C4-C5-O6-H19 69°; C2-C4-C7-O8 -172°; C4-C7-O8-H22 -172°", "relative_energy_kj_per_mol": 10.8}

### C[S@](=O)C(CO)CO

{"conformer": "1", "shape": "C1-S2-C4-C5 -162°; S2-C4-C5-O6 -165°; C4-C5-O6-H15 74°; S2-C4-C7-O8 76°; C4-C7-O8-H18 -63°; hydrogen bond O6-H···O8 2.30 Å; hydrogen bond O8-H···O3 1.99 Å", "relative_energy_kj_per_mol": 0.0}
{"conformer": "2", "shape": "C1-S2-C4-C5 26°; S2-C4-C5-O6 54°; C4-C5-O6-H15 50°; S2-C4-C7-O8 -74°; C4-C7-O8-H18 64°; hydrogen bond O6-H···O8 1.99 Å; hydrogen bond O8-H···O3 1.87 Å", "relative_energy_kj_per_mol": 0.6}
{"conformer": "3", "shape": "C1-S2-C4-C5 79°; S2-C4-C5-O6 72°; C4-C5-O6-H15 -63°; S2-C4-C7-O8 72°; C4-C7-O8-H18 -166°; hydrogen bond O6-H···O3 1.94 Å", "relative_energy_kj_per_mol": 5.4}
{"conformer": "4", "shape": "C1-S2-C4-C5 171°; S2-C4-C5-O6 -76°; C4-C5-O6-H15 55°; S2-C4-C7-O8 -87°; C4-C7-O8-H18 -177°; hydrogen bond O6-H···O3 1.97 Å", "relative_energy_kj_per_mol": 5.5}
{"conformer": "5", "shape": "C1-S2-C4-C5 97°; S2-C4-C5-O6 -56°; C4-C5-O6-H15 76°; S2-C4-C7-O8 178°; C4-C7-O8-H18 179°; hydrogen bond O6-H···O3 2.03 Å", "relative_energy_kj_per_mol": 10.4}

### N#CCC(CO)CO

{"conformer": "1", "shape": "C2-C3-C4-C5 -174°; C3-C4-C5-O6 -51°; C4-C5-O6-H14 -53°; C3-C4-C7-O8 65°; C4-C7-O8-H17 -174°; hydrogen bond O6-H···O8 2.02 Å", "relative_energy_kj_per_mol": 0.0}
{"conformer": "2", "shape": "C2-C3-C4-C5 -62°; C3-C4-C5-O6 -59°; C4-C5-O6-H14 173°; C3-C4-C7-O8 59°; C4-C7-O8-H17 -172°", "relative_energy_kj_per_mol": 5.2}
{"conformer": "3", "shape": "C2-C3-C4-C5 176°; C3-C4-C5-O6 -61°; C4-C5-O6-H14 176°; C3-C4-C7-O8 -62°; C4-C7-O8-H17 170°", "relative_energy_kj_per_mol": 5.6}
{"conformer": "4", "shape": "C2-C3-C4-C5 51°; C3-C4-C5-O6 -88°; C4-C5-O6-H14 71°; C3-C4-C7-O8 173°; C4-C7-O8-H17 -74°; hydrogen bond O8-H···O6 2.26 Å", "relative_energy_kj_per_mol": 5.6}
{"conformer": "5", "shape": "C2-C3-C4-C5 -63°; C3-C4-C5-O6 -62°; C4-C5-O6-H14 172°; C3-C4-C7-O8 -60°; C4-C7-O8-H17 -71°", "relative_energy_kj_per_mol": 7.4}